Calculated enthalpies of isomers of C5H11N3O3 (gas phase, 298.15 K, ±0.02 eV):

isomer: enthalpy above the lowest of these (eV)
- CC(=O)O[C@@H](N)C(=O)NCN: 0.000
- CC(=O)N[C@@H](N)C(=O)OCN: 0.092
- CO[C@@H](N)C(=O)NCC(N)=O: 0.273
- CC[C@@H](N)C(=O)NC[N+](=O)[O-]: 2.962
- CN(C)CNC(=O)C[N+](=O)[O-]: 3.647